**Calculated bonds broken and formed (gas phase, 298.15 K, bond dissociation enthalpies in kcal/mol, ±0.6 kcal/mol)**

CN(C)c1ccc(C=O)c(F)c1 + Cl -> CN(C)c1ccc(C=O)c(Cl)c1 + F: ΔH -3.3 kcal/mol
  broken: C-F in CN(C)c1ccc(C=O)c(F)c1 125.7, Cl-H in Cl 103.0
  formed: C-Cl in CN(C)c1ccc(C=O)c(Cl)c1 95.7, F-H in F 136.3